Electron affinities of radicals (calculated, gas phase, 298.15 K, from a machine-learned potential, ±0.03 eV)

radical,anion,electron affinity (eV)
COc1ccc(C2[N]C2C(F)(F)F)cc1,COc1ccc(C2[N-]C2C(F)(F)F)cc1,1.989